# Bond dissociation enthalpies (calculated, isolated molecules, 298.15 K, some bonds left out, ±0.5 kcal/mol)

## CS(=O)(=O)COP(=O)(O)OP(=O)(O)O

| bond | radicals formed | bond dissociation enthalpy (kcal/mol) |
| --- | --- | --- |
| C-S | [CH3] (methyl radical) + O=[S](=O)COP(=O)(O)OP(=O)(O)O | 75.5 |
| C-S | C[S](=O)=O + [CH2]OP(=O)(O)OP(=O)(O)O | 76.4 |
| C-H | CS(=O)(=O)[CH]OP(=O)(O)OP(=O)(O)O + [H] (hydrogen atom) | 97.9 |
| C-O | [CH2]S(C)(=O)=O + [O]P(=O)(O)OP(=O)(O)O | 101.0 |
| C-H | [CH2]S(=O)(=O)COP(=O)(O)OP(=O)(O)O + [H] (hydrogen atom) | 105.9 |
| O-H | CS(=O)(=O)COP(=O)(O)OP([O])(=O)O + [H] (hydrogen atom) | 120.3 |
| O-H | CS(=O)(=O)COP([O])(=O)OP(=O)(O)O + [H] (hydrogen atom) | 121.4 |
| O-P | CS(=O)(=O)C[O] + O=[P](O)OP(=O)(O)O | 121.9 |
| O-P | CS(=O)(=O)CO[P](=O)O + [O]P(=O)(O)O | 127.0 |
| O-P | CS(=O)(=O)COP([O])(=O)O + O=[P](O)O | 127.3 |
| O-P | CS(=O)(=O)COP(=O)(O)O[P](=O)O + [OH] (hydroxyl radical) | 128.1 |
| O-P | CS(=O)(=O)CO[P](=O)OP(=O)(O)O + [OH] (hydroxyl radical) | 128.8 |

## BrC1CCC(C2CC2)CC1

| bond | radicals formed | bond dissociation enthalpy (kcal/mol) |
| --- | --- | --- |
| C-Br | [Br] (bromine atom) + [CH]1CCC(C2CC2)CC1 | 72.5 |
| C-H | BrC1CC[C](C2CC2)CC1 + [H] (hydrogen atom) | 96.5 |
| C-H | Br[C]1CCC(C2CC2)CC1 + [H] (hydrogen atom) | 97.6 |
| C-C | BrC1CC[CH]CC1 + [CH]1CC1 | 98.6 |
| C-H | BrC1C[CH]C(C2CC2)CC1 + [H] (hydrogen atom) | 99.4 |
| C-H | BrC1CCC([C]2CC2)CC1 + [H] (hydrogen atom) | 106.6 |
| C-H | BrC1CCC(C2[CH]C2)CC1 + [H] (hydrogen atom) | 108.9 |

## CC(=O)OCC=CCO

| bond | radicals formed | bond dissociation enthalpy (kcal/mol) |
| --- | --- | --- |
| C-O | CC([O])=O + [CH2]C=CCO | 74.7 |
| C-H | CC(=O)OCC=C[CH]O + [H] (hydrogen atom) | 78.1 |
| C-O | [CH2]C=CCOC(C)=O + [OH] (hydroxyl radical) | 80.3 |
| C-H | CC(=O)O[CH]C=CCO + [H] (hydrogen atom) | 84.9 |
| C-C | [CH3] (methyl radical) + O=[C]OCC=CCO | 94.9 |
| C-H | [CH2]C(=O)OCC=CCO + [H] (hydrogen atom) | 98.6 |
| C-C | [CH]=CCOC(C)=O + [CH2]O | 99.2 |
| C-O | C[C]=O (acetyl radical) + [O]CC=CCO | 101.3 |
| C-C | [CH2]OC(C)=O + [CH]=CCO | 101.3 |
| O-H | CC(=O)OCC=CC[O] + [H] (hydrogen atom) | 106.9 |
| C-H | CC(=O)OCC=[C]CO + [H] (hydrogen atom) | 107.1 |
| C-H | CC(=O)OC[C]=CCO + [H] (hydrogen atom) | 107.8 |

## CC(C)(C)CCCC1CC1

| bond | radicals formed | bond dissociation enthalpy (kcal/mol) |
| --- | --- | --- |
| C-C | [CH2]CC(C)(C)C + [CH2]C1CC1 | 85.6 |
| C-C | C[C](C)C (tert-butyl radical) + [CH2]CCC1CC1 | 85.8 |
| C-C | [CH3] (methyl radical) + C[C](C)CCCC1CC1 | 87.1 |
| C-C | [CH2]C(C)(C)C + [CH2]CC1CC1 | 88.8 |
| C-H | CC(C)(C)CC[CH]C1CC1 + [H] (hydrogen atom) | 97.2 |
| C-H | CC(C)(C)C[CH]CC1CC1 + [H] (hydrogen atom) | 98.3 |
| C-C | [CH2]CCC(C)(C)C + [CH]1CC1 | 98.4 |
| C-H | CC(C)(C)[CH]CCC1CC1 + [H] (hydrogen atom) | 99.4 |
| C-H | [CH2]C(C)(C)CCCC1CC1 + [H] (hydrogen atom) | 102.0 |
| C-H | CC(C)(C)CCC[C]1CC1 + [H] (hydrogen atom) | 106.1 |
| C-H | CC(C)(C)CCCC1[CH]C1 + [H] (hydrogen atom) | 108.8 |

## NNc1occ2nc(C=Cc3ccccc3C=O)nc([N+](=O)[O-])c12

| bond | radicals formed | bond dissociation enthalpy (kcal/mol) |
| --- | --- | --- |
| N-N | [NH2] (amino radical) + [NH]c1occ2nc(C=Cc3ccccc3C=O)nc([N+](=O)[O-])c12 | 39.9 |
| N-H | N[N]c1occ2nc(C=Cc3ccccc3C=O)nc([N+](=O)[O-])c12 + [H] (hydrogen atom) | 70.1 |
| N-H | [NH]Nc1occ2nc(C=Cc3ccccc3C=O)nc([N+](=O)[O-])c12 + [H] (hydrogen atom) | 79.9 |
| C-H | NNc1occ2nc(C=Cc3ccccc3[C]=O)nc([N+](=O)[O-])c12 + [H] (hydrogen atom) | 90.1 |
| C-N | [NH]N + O=Cc1ccccc1C=Cc1nc([N+](=O)[O-])c2[c]occ2n1 | 96.0 |
| C-C | NNc1occ2nc(C=Cc3[c]cccc3)nc([N+](=O)[O-])c12 + [CH]=O (formyl radical) | 96.4 |
| C-H | NNc1occ2nc(C=[C]c3ccccc3C=O)nc([N+](=O)[O-])c12 + [H] (hydrogen atom) | 102.9 |
| C-H | NNc1occ2nc([C]=Cc3ccccc3C=O)nc([N+](=O)[O-])c12 + [H] (hydrogen atom) | 106.6 |
| C-H | NNc1occ2nc(C=Cc3[c]cccc3C=O)nc([N+](=O)[O-])c12 + [H] (hydrogen atom) | 112.5 |
| C-H | NNc1occ2nc(C=Cc3c[c]ccc3C=O)nc([N+](=O)[O-])c12 + [H] (hydrogen atom) | 112.8 |
| C-H | NNc1occ2nc(C=Cc3cc[c]cc3C=O)nc([N+](=O)[O-])c12 + [H] (hydrogen atom) | 112.8 |
| C-H | NNc1occ2nc(C=Cc3ccc[c]c3C=O)nc([N+](=O)[O-])c12 + [H] (hydrogen atom) | 113.2 |
| C-H | NNc1o[c]c2nc(C=Cc3ccccc3C=O)nc([N+](=O)[O-])c12 + [H] (hydrogen atom) | 114.9 |
| C-C | [CH]=Cc1nc([N+](=O)[O-])c2c(NN)occ2n1 + O=Cc1[c]cccc1 | 116.9 |
| C-C | NNc1occ2n[c]nc([N+](=O)[O-])c12 + [CH]=Cc1ccccc1C=O | 118.0 |

## COC(=O)C1CCN(CO)C1

| bond | radicals formed | bond dissociation enthalpy (kcal/mol) |
| --- | --- | --- |
| C-N | COC(=O)C1CC[N]C1 + [CH2]O | 79.1 |
| C-O | [CH3] (methyl radical) + [O]C(=O)C1CCN(CO)C1 | 87.8 |
| C-H | COC(=O)[C]1CCN(CO)C1 + [H] (hydrogen atom) | 89.9 |
| C-O | [CH2]N1CCC(C(=O)OC)C1 + [OH] (hydroxyl radical) | 90.0 |
| C-H | COC(=O)C1[CH]N(CO)CC1 + [H] (hydrogen atom) | 90.2 |
| C-H | COC(=O)C1C[CH]N(CO)C1 + [H] (hydrogen atom) | 90.6 |
| C-C | CO[C]=O + OCN1C[CH]CC1 | 91.1 |
| C-H | COC(=O)C1CCN([CH]O)C1 + [H] (hydrogen atom) | 94.0 |
| C-H | COC(=O)C1[CH]CN(CO)C1 + [H] (hydrogen atom) | 99.1 |
| C-H | [CH2]OC(=O)C1CCN(CO)C1 + [H] (hydrogen atom) | 99.5 |
| C-O | C[O] (methoxy radical) + O=[C]C1CCN(CO)C1 | 100.6 |
| O-H | COC(=O)C1CCN(C[O])C1 + [H] (hydrogen atom) | 105.1 |

## CCC=CC(=O)CCC

| bond | radicals formed | bond dissociation enthalpy (kcal/mol) |
| --- | --- | --- |
| C-C | [CH3] (methyl radical) + [CH2]C=CC(=O)CCC | 72.5 |
| C-C | CCC=C[C]=O + [CH2]CC | 83.0 |
| C-C | [CH2]C(=O)C=CCC + [CH2]C (ethyl radical) | 83.2 |
| C-C | [CH2]CC(=O)C=CCC + [CH3] (methyl radical) | 89.3 |
| C-H | CC[CH]C(=O)C=CCC + [H] (hydrogen atom) | 91.4 |
| C-C | [CH]=CCC + CCC[C]=O | 96.9 |
| C-H | C[CH]CC(=O)C=CCC + [H] (hydrogen atom) | 98.8 |
| C-C | [CH2]C (ethyl radical) + [CH]=CC(=O)CCC | 100.7 |
| C-H | [CH2]CCC(=O)C=CCC + [H] (hydrogen atom) | 101.4 |
| C-H | [CH2]CC=CC(=O)CCC + [H] (hydrogen atom) | 101.9 |
| C-H | CC[C]=CC(=O)CCC + [H] (hydrogen atom) | 107.8 |
| C-H | CCC=[C]C(=O)CCC + [H] (hydrogen atom) | 109.5 |

## O=C1OC(Cl)CC1Br

| bond | radicals formed | bond dissociation enthalpy (kcal/mol) |
| --- | --- | --- |
| C-Br | O=C1[CH]CC(Cl)O1 + [Br] (bromine atom) | 61.2 |
| C-Cl | O=C1O[CH]CC1Br + [Cl] (chlorine atom) | 82.6 |
| C-H | O=C1OC(Cl)C[C]1Br + [H] (hydrogen atom) | 91.6 |
| C-H | O=C1OC(Cl)[CH]C1Br + [H] (hydrogen atom) | 97.6 |
| C-H | O=C1O[C](Cl)CC1Br + [H] (hydrogen atom) | 97.6 |